## Proton affinities (computed, isolated molecules, 298.15 K, ±0.02 eV)

### CC(C)(C)CNCCN

ion formed	atom	proton affinity (eV)
CC(C)(C)C[NH2+]CCN	N	10.297
CC(C)(C)CNCC[NH3+]	N	9.979

### CC(=O)OC=CCl

ion formed	atom	proton affinity (eV)
CC(=[OH+])OC=CCl	O	8.270

### FC#Cc1nnno1

ion formed	atom	proton affinity (eV)
FC#Cc1[nH+]nno1	N	8.189
FC#Cc1n[nH+]no1	N	7.832
FC#Cc1nn[nH+]o1	N	7.393

### O=C(O)C1C=CC=C1

ion formed	atom	proton affinity (eV)
OC(=[OH+])C1C=CC=C1	O	8.500

### CC(=O)NC(N)=O

ion formed	atom	proton affinity (eV)
CC(=[OH+])NC(N)=O	O	8.995

### Oc1ncon1

ion formed	atom	proton affinity (eV)
Oc1nco[nH+]1	N	8.456
Oc1noc[nH+]1	N	8.453
[OH2+]c1ncon1	O	6.685

### acetoxycyclobutane (CC(=O)OC1CCC1)

ion formed	atom	proton affinity (eV)
CC(=[OH+])OC1CCC1	O	8.715
CC(=O)[OH+]C1CCC1	O	7.922

### C=CC=NCCO

ion formed	atom	proton affinity (eV)
C=CC=[NH+]CCO	N	9.872

### NCCCC[N+](=O)[O-]

ion formed	atom	proton affinity (eV)
[NH3+]CCCC[N+](=O)[O-]	N	9.650

### Cc1nc(Cl)co1

ion formed	atom	proton affinity (eV)
Cc1[nH+]c(Cl)co1	N	9.115

### C#CCCN=C(C)OC

ion formed	atom	proton affinity (eV)
C#CCC[NH+]=C(C)OC	N	10.044
C#CCCN=C(C)[OH+]C	O	8.226